Effects of one substituent (calculated, gas phase, 298.15 K, machine-learned potential, ±2 kJ/mol):

Bond dissociation enthalpy

substituent: molecule | product | bond dissociation enthalpy (kJ/mol)
- carbamoyl: CC(=O)Oc1cc(C(N)=O)[nH]n1 | CC(=O)Oc1[c]c(C(N)=O)[nH]n1 + [H] | 503.7
- tert-butyl: CC(=O)Oc1cc(C(C)(C)C)[nH]n1 | CC(=O)Oc1[c]c(C(C)(C)C)[nH]n1 + [H] | 504.9
- dimethylamino: CC(=O)Oc1cc(N(C)C)[nH]n1 | CC(=O)Oc1[c]c(N(C)C)[nH]n1 + [H] | 505.3
- phenyl: CC(=O)Oc1cc(-c2ccccc2)[nH]n1 | CC(=O)Oc1[c]c(-c2ccccc2)[nH]n1 + [H] | 506.0
- vinyl: C=Cc1cc(OC(C)=O)n[nH]1 | C=Cc1[c]c(OC(C)=O)n[nH]1 + [H] | 506.2
- aminomethyl: CC(=O)Oc1cc(CN)[nH]n1 | CC(=O)Oc1[c]c(CN)[nH]n1 + [H] | 506.5
- methoxy: COc1cc(OC(C)=O)n[nH]1 | COc1[c]c(OC(C)=O)n[nH]1 + [H] | 507.2
- acetamido: CC(=O)Nc1cc(OC(C)=O)n[nH]1 | CC(=O)Nc1[c]c(OC(C)=O)n[nH]1 + [H] | 507.3
- carboxy: CC(=O)Oc1cc(C(=O)O)[nH]n1 | CC(=O)Oc1[c]c(C(=O)O)[nH]n1 + [H] | 510.4
- chloro: CC(=O)Oc1cc(Cl)[nH]n1 | CC(=O)Oc1[c]c(Cl)[nH]n1 + [H] | 511.0
- methylsulfonyl: CC(=O)Oc1cc(S(C)(=O)=O)[nH]n1 | CC(=O)Oc1[c]c(S(C)(=O)=O)[nH]n1 + [H] | 511.1
- fluoro: CC(=O)Oc1cc(F)[nH]n1 | CC(=O)Oc1[c]c(F)[nH]n1 + [H] | 511.8

- allyl: C=CCCCC(F)Cl | C=CCCC[CH]F + [Cl] | 358.5
- carboxymethyl: O=C(O)CCCC(F)Cl | O=C(O)CCC[CH]F + [Cl] | 359.8
- H: CCC(F)Cl | CC[CH]F + [Cl] | 360.2
- dimethylphosphino: CP(C)CCC(F)Cl | CP(C)CC[CH]F + [Cl] | 360.3
- ethyl: CCCCC(F)Cl | CCCC[CH]F + [Cl] | 360.4
- formyl: O=CCCC(F)Cl | O=CCC[CH]F + [Cl] | 360.6
- carboxy: O=C(O)CCC(F)Cl | O=C(O)CC[CH]F + [Cl] | 360.7
- carbamoyl: NC(=O)CCC(F)Cl | NC(=O)CC[CH]F + [Cl] | 362.1

Deprotonation enthalpy

substituent: molecule | product | deprotonation enthalpy (kJ/mol)
- cyano: N#CC(=O)CC=O | N#CC(=O)[CH-]C=O | 1322.6
- carboxymethyl: O=CCC(=O)CC(=O)O | O=C[CH-]C(=O)CC(=O)O | 1329.1
- trifluoromethyl: O=CCC(=O)C(F)(F)F | O=C[CH-]C(=O)C(F)(F)F | 1342.1
- hydroxy: O=CCC(=O)O | O=C[CH-]C(=O)O | 1371.6
- ethynyl: C#CC(=O)CC=O | C#CC(=O)[CH-]C=O | 1379.5
- 4-chlorophenyl: O=CCC(=O)c1ccc(Cl)cc1 | O=C[CH-]C(=O)c1ccc(Cl)cc1 | 1382.4
- phenoxy: O=CCC(=O)Oc1ccccc1 | O=C[CH-]C(=O)Oc1ccccc1 | 1389.9
- propynyl: CC#CC(=O)CC=O | CC#CC(=O)[CH-]C=O | 1395.7
- 4-methoxyphenyl: COc1ccc(C(=O)CC=O)cc1 | COc1ccc(C(=O)[CH-]C=O)cc1 | 1406.1
- cyclobutyl: O=CCC(=O)C1CCC1 | O=C[CH-]C(=O)C1CCC1 | 1406.7
- isopropyl: CC(C)C(=O)CC=O | CC(C)C(=O)[CH-]C=O | 1409.3
- ethyl: CCC(=O)CC=O | CCC(=O)[CH-]C=O | 1414.1